Conformers (calculated, gas phase, atoms numbered as in the SMILES, hydrogens last, ±0.1 kcal/mol)

CS(=O)(=O)c1cocc1C#N

| conformer | shape | energy above the lowest (kcal/mol) |
| --- | --- | --- |
| 1 | C1-S2-C5-C6 -119° | 0.00 |
| 2 | C1-S2-C5-C6 0° | 4.69 |

CS(=O)(=O)c1cocc1C(F)(F)F

| conformer | shape | energy above the lowest (kcal/mol) |
| --- | --- | --- |
| 1 | C1-S2-C5-C6 -105°; C8-C9-C10-F11 -109° | 0.00 |
| 2 | C1-S2-C5-C6 24°; C8-C9-C10-F11 13° | 4.54 |

CSc1ccoc1

| conformer | shape | energy above the lowest (kcal/mol) |
| --- | --- | --- |
| 1 | C1-S2-C3-C4 -72° | 0.00 |
| 2 | C1-S2-C3-C4 180° | 0.18 |

CSc1cocc1-c1ccccc1

| conformer | shape | energy above the lowest (kcal/mol) |
| --- | --- | --- |
| 1 | C1-S2-C3-C4 118°; C6-C7-C8-C9 -41° | 0.00 |
| 2 | C1-S2-C3-C4 -2°; C6-C7-C8-C9 -140° | 1.03 |